Electron affinities of radicals, computed (isolated molecules, 298.15 K, from a machine-learned potential, ±3 kJ/mol)

{"radical": "CCC1(NS(=O)(=O)[C]2CCCCN2)CN1", "anion": "CCC1(NS(=O)(=O)[C-]2CCCCN2)CN1", "electron_affinity_kj_per_mol": 141.3}
{"radical": "CCC1(NS(=O)(=O)C2CCCC[N]2)CN1", "anion": "CCC1(NS(=O)(=O)C2CCCC[N-]2)CN1", "electron_affinity_kj_per_mol": 187.2}
{"radical": "CCC1(NS(=O)(=O)C2CCCCN2)C[N]1", "anion": "CCC1(NS(=O)(=O)C2CCCCN2)C[N-]1", "electron_affinity_kj_per_mol": 197.0}
{"radical": "[CH2]S(=O)(=O)C1(CC)CCCC2CCC21", "anion": "[CH2-]S(=O)(=O)C1(CC)CCCC2CCC21", "electron_affinity_kj_per_mol": 223.2}
{"radical": "CCC1([O])CCSC(Oc2ccc(P(C)C)cn2)C1", "anion": "CCC1([O-])CCSC(Oc2ccc(P(C)C)cn2)C1", "electron_affinity_kj_per_mol": 246.4}
{"radical": "CCC1(OCC(CCO)C(F)F)CC(CC[O])CN1C", "anion": "CCC1(OCC(CCO)C(F)F)CC(CC[O-])CN1C", "electron_affinity_kj_per_mol": 248.2}
{"radical": "CCC1(OCC(CC[O])C(F)F)CC(CCO)CN1C", "anion": "CCC1(OCC(CC[O-])C(F)F)CC(CCO)CN1C", "electron_affinity_kj_per_mol": 281.0}
{"radical": "CCC1([N]S(=O)(=O)C2CCCCN2)CN1", "anion": "CCC1([N-]S(=O)(=O)C2CCCCN2)CN1", "electron_affinity_kj_per_mol": 297.8}
{"radical": "CCC1(OC)CC(B([O])O)CCC1C(F)(F)F", "anion": "CCC1(OC)CC(B([O-])O)CCC1C(F)(F)F", "electron_affinity_kj_per_mol": 320.5}
{"radical": "CCC1(S(=O)(=O)NC2=C(C#COC)N=N[N]2)OCC1Cl", "anion": "CCC1(S(=O)(=O)Nc2[n-]nnc2C#COC)OCC1Cl", "electron_affinity_kj_per_mol": 333.6}
{"radical": "CCC1(S(=O)(=O)[N]c2[nH]nnc2C#COC)OCC1Cl", "anion": "CCC1(S(=O)(=O)[N-]c2[nH]nnc2C#COC)OCC1Cl", "electron_affinity_kj_per_mol": 347.4}
{"radical": "CCC1([N]S(=O)(=O)c2cnon2)CC(Br)CO1", "anion": "CCC1([N-]S(=O)(=O)c2cnon2)CC(Br)CO1", "electron_affinity_kj_per_mol": 395.7}